Bonds broken and formed, computed (isolated molecules, 298.15 K, bond dissociation enthalpies in kJ/mol, ±2 kJ/mol):

COC(=O)COC(=O)C(C)N + chloromethane, CCl → CCOC(=O)C(C)N + COC(=O)Cl; broken C-C in COC(=O)COC(=O)C(C)N 382.7, C-Cl in chloromethane, CCl 349.7; formed C-C in CCOC(=O)C(C)N 377.8, C-Cl in COC(=O)Cl 359.7; ΔH 732.4 - 737.5 = -5.1 kJ/mol

CC(=O)CCC(=O)C=CCC#N + chlorine, ClCl → hydrogen chloride, Cl + CC(=O)CC(Cl)C(=O)C=CCC#N; broken H-C in CC(=O)CCC(=O)C=CCC#N 388.4, Cl-Cl in chlorine, ClCl 242.0; formed H-Cl in hydrogen chloride, Cl 431.1, C-Cl in CC(=O)CC(Cl)C(=O)C=CCC#N 312.5; ΔH 630.4 - 743.6 = -113.2 kJ/mol

CCc1ccc(CO)o1 + bromine, BrBr → CCc1ccc(Br)o1 + OCBr; broken C-C in CCc1ccc(CO)o1 450.9, Br-Br in bromine, BrBr 192.5; formed C-Br in CCc1ccc(Br)o1 360.1, C-Br in OCBr 287.5; ΔH 643.4 - 647.6 = -4.2 kJ/mol

CC(=O)NNC(=O)NC1CCC1 + ammonia, N → CC(=O)NNC(=O)NN + cyclobutane, C1CCC1; broken N-C in CC(=O)NNC(=O)NC1CCC1 388.9, N-H in ammonia, N 448.6; formed N-N in CC(=O)NNC(=O)NN 298.9, C-H in cyclobutane, C1CCC1 417.6; ΔH 837.5 - 716.5 = 121.0 kJ/mol

COc1cc(C2CC2)on1 + hydrogen chloride, Cl → COc1cc(C2(Cl)CC2)on1 + hydrogen, [H][H]; broken C-H in COc1cc(C2CC2)on1 413.3, Cl-H in hydrogen chloride, Cl 431.1; formed C-Cl in COc1cc(C2(Cl)CC2)on1 332.0, H-H in hydrogen, [H][H] 435.4; ΔH 844.4 - 767.4 = 77.0 kJ/mol